Geometry and vibrations (computed, isolated molecules, Å, at the energy minimum):

**Nc1cccc(NCC(F)(F)F)c1, C8H9F3N2**

Frequencies (harmonic, cm-1): 42, 49, 58, 168, 190, 224, 259, 286, 296, 370, 397, 426, 462, 512, 535, 537, 563, 587, 607, 655, 682, 697, 753, 773, 844, 847, 852, 940, 974, 1005, 1012, 1097, 1120, 1145, 1183, 1191, 1206, 1249, 1300, 1316, 1343, 1358, 1372, 1437, 1476, 1491, 1531, 1561, 1650, 1661, 1672, 3061, 3120, 3175, 3183, 3193, 3200, 3568, 3647, 3671
Zero-point energy: 441 kJ/mol
Entropy at 298.15 K (vibrations below 60 cm^-1 counted as 60): 450.3 J/(mol K)
Rotational constants (GHz): 1.617, 0.421, 0.359

22
Nc1cccc(NCC(F)(F)F)c1 C8H9F3N2
N 2.065 -2.379 -0.331
C 1.365 -1.467 0.461
C 1.519 -1.470 1.846
C 0.776 -0.583 2.615
C -0.125 0.293 2.032
C -0.287 0.294 0.642
N -1.177 1.203 0.070
C -1.806 0.956 -1.196
C -1.228 1.811 -2.304
F 0.077 1.595 -2.486
F -1.389 3.113 -2.059
F -1.846 1.540 -3.463
C 0.467 -0.581 -0.137
H 2.928 -2.699 0.076
H 2.200 -2.081 -1.283
H 2.212 -2.157 2.313
H 0.897 -0.580 3.689
H -0.704 0.974 2.642
H -1.756 1.674 0.739
H -2.868 1.195 -1.151
H -1.709 -0.086 -1.500
H 0.390 -0.564 -1.215

**O=S(=O)(N[C@@H]1CNC[C@@H]2COC[C@@H]21)c1ccc(F)cn1, C12H16FN3O3S**

Frequencies (harmonic, cm-1): 17, 26, 37, 82, 87, 96, 114, 157, 194, 206, 252, 280, 281, 298, 338, 351, 369, 400, 420, 432, 439, 484, 500, 528, 559, 577, 613, 630, 638, 667, 696, 732, 759, 794, 850, 863, 868, 892, 920, 930, 935, 961, 987, 988, 992, 1024, 1030, 1038, 1055, 1094, 1123, 1125, 1146, 1152, 1161, 1184, 1200, 1203, 1216, 1229, 1247, 1264, 1272, 1290, 1296, 1300, 1316, 1329, 1347, 1352, 1371, 1387, 1397, 1404, 1410, 1420, 1435, 1456, 1489, 1501, 1506, 1514, 1525, 1537, 1631, 1632, 2937, 2962, 3008, 3030, 3046, 3070, 3079, 3081, 3090, 3092, 3095, 3198, 3215, 3228, 3544, 3553
Zero-point energy: 760 kJ/mol
Entropy at 298.15 K (vibrations below 60 cm^-1 counted as 60): 557.6 J/(mol K)
Rotational constants (GHz): 0.587, 0.185, 0.160

36
O=S(=O)(N[C@@H]1CNC[C@@H]2COC[C@@H]21)c1ccc(F)cn1 C12H16FN3O3S
O 2.258 -1.615 -0.370
S 1.377 -1.467 -1.482
O 1.818 -1.674 -2.820
N 0.725 0.015 -1.416
C 0.114 0.447 -0.147
C -1.153 1.229 -0.452
N -1.723 1.681 0.805
C -0.851 2.666 1.438
C 0.461 2.011 1.850
C 1.531 3.057 2.110
O 1.970 3.464 0.820
C 1.842 2.361 -0.080
C 1.109 1.249 0.684
C 0.016 -2.582 -1.184
C 0.202 -3.704 -0.388
C -0.871 -4.572 -0.229
C -2.050 -4.243 -0.868
F -3.116 -5.037 -0.747
C -2.155 -3.091 -1.634
N -1.123 -2.265 -1.794
H 0.159 0.178 -2.239
H -0.189 -0.429 0.434
H -0.911 2.063 -1.131
H -1.860 0.572 -0.959
H -2.636 2.081 0.642
H -0.631 3.509 0.768
H -1.354 3.063 2.320
H 0.295 1.359 2.707
H 2.360 2.631 2.683
H 1.162 3.942 2.628
H 2.827 2.033 -0.409
H 1.288 2.702 -0.956
H 1.848 0.555 1.083
H 1.155 -3.879 0.087
H -0.805 -5.468 0.370
H -3.088 -2.842 -2.121

**NCc1ccncc1[C@@H](O)c1cccnn1, C11H12N4O**

Frequencies (harmonic, cm-1): 33, 49, 64, 116, 126, 177, 202, 220, 279, 299, 321, 358, 374, 386, 431, 462, 520, 542, 568, 620, 642, 669, 701, 749, 769, 795, 810, 855, 874, 880, 911, 938, 954, 965, 999, 1016, 1033, 1064, 1074, 1108, 1110, 1115, 1146, 1184, 1200, 1212, 1223, 1256, 1260, 1266, 1295, 1329, 1370, 1371, 1400, 1419, 1436, 1465, 1476, 1502, 1527, 1602, 1609, 1630, 1641, 1662, 2981, 3059, 3114, 3148, 3169, 3185, 3195, 3202, 3217, 3494, 3581, 3648
Zero-point energy: 590 kJ/mol
Entropy at 298.15 K (vibrations below 60 cm^-1 counted as 60): 482.5 J/(mol K)
Rotational constants (GHz): 0.895, 0.395, 0.342

28
NCc1ccncc1[C@@H](O)c1cccnn1 C11H12N4O
N 1.724 0.799 -2.451
C 1.666 0.502 -1.022
C 0.668 1.342 -0.260
C 1.078 2.538 0.321
C 0.158 3.352 0.970
N -1.138 3.059 1.071
C -1.530 1.913 0.510
C -0.692 1.019 -0.150
C -1.285 -0.264 -0.677
O -1.019 -0.424 -2.051
C -0.809 -1.478 0.106
C -0.690 -1.477 1.499
C -0.280 -2.649 2.087
C -0.021 -3.734 1.246
N -0.150 -3.689 -0.073
N -0.547 -2.546 -0.635
H 1.935 1.779 -2.590
H 0.807 0.633 -2.848
H 1.444 -0.557 -0.911
H 2.656 0.669 -0.597
H 2.119 2.833 0.274
H 0.476 4.280 1.429
H -2.588 1.686 0.590
H -2.370 -0.204 -0.521
H -0.864 -1.374 -2.179
H -0.902 -0.585 2.070
H -0.152 -2.739 3.155
H 0.306 -4.686 1.639

**CC(=O)NCN(c1nc(N)c(C(F)F)s1)c1nocc1C, C11H13F2N5O2S**

Frequencies (harmonic, cm-1): 13, 21, 34, 43, 51, 57, 72, 78, 90, 117, 130, 148, 195, 208, 228, 249, 253, 269, 304, 339, 357, 368, 388, 395, 438, 482, 517, 533, 548, 584, 591, 598, 615, 626, 647, 655, 670, 707, 717, 755, 804, 833, 842, 904, 930, 978, 1001, 1025, 1034, 1060, 1068, 1069, 1093, 1106, 1131, 1144, 1150, 1158, 1243, 1255, 1274, 1284, 1307, 1378, 1386, 1394, 1404, 1420, 1423, 1443, 1444, 1477, 1486, 1491, 1496, 1509, 1535, 1544, 1558, 1623, 1659, 1671, 1753, 3051, 3057, 3083, 3091, 3122, 3133, 3139, 3149, 3166, 3269, 3586, 3628, 3699
Zero-point energy: 664 kJ/mol
Entropy at 298.15 K (vibrations below 60 cm^-1 counted as 60): 638.3 J/(mol K)
Rotational constants (GHz): 0.358, 0.217, 0.151

34
CC(=O)NCN(c1nc(N)c(C(F)F)s1)c1nocc1C C11H13F2N5O2S
C -1.963 0.299 -3.988
C -0.737 -0.292 -3.342
O -0.455 -1.474 -3.429
N 0.021 0.593 -2.630
C 1.183 0.184 -1.891
N 1.059 0.380 -0.451
C 0.265 -0.487 0.280
N -0.328 -0.138 1.386
C -0.968 -1.219 1.941
N -1.727 -0.988 3.071
C -0.843 -2.395 1.253
C -1.536 -3.682 1.498
F -1.739 -3.845 2.840
F -0.771 -4.722 1.074
S 0.087 -2.142 -0.186
C 1.188 1.695 0.006
N 0.910 2.683 -0.811
O 1.250 3.839 -0.129
C 1.712 3.490 1.086
C 1.710 2.147 1.255
C 2.192 1.344 2.412
H -2.164 -0.233 -4.912
H -2.809 0.154 -3.317
H -1.858 1.364 -4.187
H -0.225 1.567 -2.597
H 2.054 0.753 -2.205
H 1.343 -0.871 -2.101
H -1.466 -0.144 3.551
H -1.848 -1.781 3.676
H -2.509 -3.782 1.016
H 2.022 4.303 1.718
H 2.785 0.498 2.067
H 1.355 0.946 2.980
H 2.812 1.952 3.067

**OCCON[C@@H]1CCN[C@@H](C(F)F)C1, C8H16F2N2O2**

Frequencies (harmonic, cm-1): 39, 56, 69, 76, 113, 134, 162, 189, 243, 252, 302, 339, 368, 386, 392, 416, 512, 517, 530, 595, 625, 675, 768, 771, 808, 839, 848, 881, 919, 939, 948, 957, 1023, 1042, 1068, 1084, 1087, 1114, 1118, 1128, 1138, 1161, 1181, 1192, 1235, 1246, 1266, 1299, 1303, 1318, 1338, 1344, 1374, 1376, 1385, 1399, 1408, 1411, 1417, 1433, 1470, 1481, 1483, 1487, 1500, 1507, 1511, 1526, 3003, 3005, 3029, 3035, 3036, 3048, 3057, 3081, 3084, 3089, 3104, 3105, 3113, 3458, 3553, 3718
Zero-point energy: 676 kJ/mol
Entropy at 298.15 K (vibrations below 60 cm^-1 counted as 60): 493.6 J/(mol K)
Rotational constants (GHz): 1.684, 0.298, 0.293

30
OCCON[C@@H]1CCN[C@@H](C(F)F)C1 C8H16F2N2O2
O -1.517 1.831 3.302
C -0.287 2.517 3.179
C 0.753 1.730 2.412
O 0.576 1.762 0.998
N -0.707 1.206 0.655
C -0.511 0.033 -0.204
C 0.095 -1.116 0.584
C 0.261 -2.332 -0.310
N 1.120 -1.987 -1.443
C 0.646 -0.902 -2.281
C -0.506 -1.261 -3.206
F -0.199 -2.396 -3.893
F -1.661 -1.519 -2.530
C 0.339 0.336 -1.438
H -1.670 1.429 2.438
H -0.420 3.492 2.697
H 0.082 2.691 4.190
H 0.766 0.696 2.767
H 1.739 2.171 2.557
H -1.119 1.941 0.087
H -1.524 -0.244 -0.508
H -0.541 -1.354 1.437
H 1.076 -0.813 0.956
H -0.725 -2.701 -0.614
H 0.757 -3.130 0.241
H 1.307 -2.801 -2.011
H 1.459 -0.647 -2.968
H -0.719 -0.477 -3.935
H 1.284 0.755 -1.098
H -0.154 1.091 -2.058